Calculated bond lengths and angles (isolated molecules, atoms numbered as in the SMILES, hydrogens last)

**C=C(C)CSC[N+](=O)[O-]**

| bond | length (Å) |
| --- | --- |
| C1=C2 | 1.336 |
| C2-C3 | 1.498 |
| C2-C4 | 1.497 |
| C4-S5 | 1.824 |
| S5-C6 | 1.784 |
| C6-N7 | 1.498 |
| N7=O8 | 1.224 |
| N7-O9 | 1.218 |

| angle | value (degrees) |
| --- | --- |
| C1-C2-C3 | 123.0 |
| C1-C2-C4 | 120.1 |
| C3-C2-C4 | 116.8 |
| C2-C4-S5 | 112.6 |
| C4-S5-C6 | 100.2 |
| S5-C6-N7 | 111.4 |
| C6-N7-O8 | 116.6 |
| C6-N7-O9 | 117.8 |
| O8-N7-O9 | 125.6 |

**C=C(C)CSCc1ccc(F)cc1**

| bond | length (Å) |
| --- | --- |
| C1=C2 | 1.336 |
| C2-C3 | 1.498 |
| C2-C4 | 1.500 |
| C4-S5 | 1.816 |
| S5-C6 | 1.811 |
| C6-C7 | 1.504 |
| C7:C8 | 1.396 |
| C8:C9 | 1.388 |
| C9:C10 | 1.385 |
| C10-F11 | 1.344 |
| C10:C12 | 1.380 |
| C12:C13 | 1.393 |
| C13:C7 | 1.392 |

| angle | value (degrees) |
| --- | --- |
| C1-C2-C3 | 122.7 |
| C1-C2-C4 | 120.5 |
| C3-C2-C4 | 116.8 |
| C2-C4-S5 | 113.3 |
| C4-S5-C6 | 99.6 |
| S5-C6-C7 | 114.1 |
| C6-C7-C8 | 120.9 |
| C6-C7-C13 | 120.4 |
| C8-C7-C13 | 118.7 |
| C7-C8-C9 | 121.0 |
| C8-C9-C10 | 118.5 |
| C9-C10-F11 | 118.8 |
| C9-C10-C12 | 122.2 |
| F11-C10-C12 | 119.0 |

**C=C(C)CSCc1ccc(N)cc1**

| bond | length (Å) |
| --- | --- |
| C1=C2 | 1.336 |
| C2-C3 | 1.498 |
| C2-C4 | 1.500 |
| C4-S5 | 1.816 |
| S5-C6 | 1.813 |
| C6-C7 | 1.503 |
| C7:C8 | 1.396 |
| C8:C9 | 1.385 |
| C9:C10 | 1.398 |
| C10-N11 | 1.398 |
| C10:C12 | 1.393 |
| C12:C13 | 1.391 |
| C13:C7 | 1.392 |

| angle | value (degrees) |
| --- | --- |
| C1-C2-C3 | 122.7 |
| C1-C2-C4 | 120.6 |
| C3-C2-C4 | 116.7 |
| C2-C4-S5 | 113.3 |
| C4-S5-C6 | 99.5 |
| S5-C6-C7 | 114.1 |
| C6-C7-C8 | 121.3 |
| C6-C7-C13 | 120.8 |
| C8-C7-C13 | 117.9 |
| C7-C8-C9 | 121.2 |
| C8-C9-C10 | 120.6 |
| C9-C10-N11 | 120.5 |
| C9-C10-C12 | 118.6 |
| N11-C10-C12 | 120.8 |